Computed reaction enthalpies from bond strengths (gas phase, 298.15 K, bond dissociation enthalpies in kcal/mol, from a machine-learned potential, ±0.5 kcal/mol):

O=[N+]([O-])CC=NCC1CC1 + chlorine, ClCl → chlorocyclopropane, ClC1CC1 + O=[N+]([O-])CC=NCCl; broken C-C in O=[N+]([O-])CC=NCC1CC1 87.1, Cl-Cl in chlorine, ClCl 57.8; formed C-Cl in chlorocyclopropane, ClC1CC1 91.7, C-Cl in O=[N+]([O-])CC=NCCl 70.1; ΔH 144.9 - 161.8 = -16.9 kcal/mol